## Electron affinities of radicals (calculated, isolated molecules, 298.15 K, ±2 kJ/mol)

radical: anion | electron affinity (kJ/mol)
- CC[NH]: CC[NH-] | 62
- COC(=O)C=C(C)[S]: COC(=O)C=C(C)[S-] | 265
- CSC1(N[NH])CCCC1: CSC1(N[NH-])CCCC1 | 41
- O=C(O)C(=O)[CH]C(F)F: O=C(O)C(=O)[CH-]C(F)F | 346
- [C]#Cc1ccc(O)cc1: [C-]#Cc1ccc(O)cc1 | 293
- C#Cc1ccc([O])cc1: C#Cc1ccc([O-])cc1 | 247